## Conformers, computed (gas phase, atoms numbered as in the SMILES, hydrogens last, ±0.4 kJ/mol)

### COc1ccc(/C(C)=C/[SiH3])cc1

conformer: shape, relative energy (kJ/mol)
1: C1-O2-C3-C4 180°; C5-C6-C7-C8 -155°, 0.00
2: C1-O2-C3-C4 2°; C5-C6-C7-C8 153°, 0.34

### COc1ccc(/C(C)=C\[SiH3])cc1

1: C1-O2-C3-C4 -180°; C5-C6-C7-C8 -48°, 0.00
2: C1-O2-C3-C4 180°; C5-C6-C7-C8 131°, 0.77

### Cc1ccc(C(=O)Cc2ccc(F)cc2)cc1

1: C4-C5-C6-O7 177°; C5-C6-C8-C9 75°; C6-C8-C9-C10 -131°, 0.00
2: C4-C5-C6-O7 3°; C5-C6-C8-C9 -79°; C6-C8-C9-C10 128°, 0.01
3: C4-C5-C6-O7 5°; C5-C6-C8-C9 -77°; C6-C8-C9-C10 -48°, 0.04
4: C4-C5-C6-O7 1°; C5-C6-C8-C9 74°; C6-C8-C9-C10 48°, 0.07
5: C4-C5-C6-O7 175°; C5-C6-C8-C9 77°; C6-C8-C9-C10 -131°, 0.09

### C#CC/C=C\C=N\C(N)=O

1: C2-C3-C4-C5 126°; C4-C5-C6-N7 180°; C6-N7-C8-N9 -176°; N7-C8-N9-H17 0°, 0.00
2: C2-C3-C4-C5 -169°; C4-C5-C6-N7 -8°; C6-N7-C8-N9 180°; N7-C8-N9-H17 -3°, 6.43
3: C2-C3-C4-C5 -107°; C4-C5-C6-N7 18°; C6-N7-C8-N9 -174°; N7-C8-N9-H17 4°, 9.90

### N#C[C@H](Cc1ccncc1)C(F)F

1: C2-C3-C4-C5 -66°; C3-C4-C5-C6 -98°; C2-C3-C11-F12 -180°, 0.00
2: C2-C3-C4-C5 67°; C3-C4-C5-C6 -88°; C2-C3-C11-F12 -173°, 0.94
3: C2-C3-C4-C5 175°; C3-C4-C5-C6 -74°; C2-C3-C11-F12 62°, 3.70
4: C2-C3-C4-C5 66°; C3-C4-C5-C6 91°; C2-C3-C11-F12 -57°, 5.34
5: C2-C3-C4-C5 169°; C3-C4-C5-C6 -73°; C2-C3-C11-F12 75°, 8.16

### CC(=O)O/C=C/[C@H]1C[C@H]1B(O)O

1: C1-C2-O4-C5 -178°; C2-O4-C5-C6 -177°; C5-C6-C7-C8 148°; C8-C9-B10-O11 20°; C9-B10-O11-H22 180°, 0.00
2: C1-C2-O4-C5 -179°; C2-O4-C5-C6 -178°; C5-C6-C7-C8 147°; C8-C9-B10-O11 4°; C9-B10-O11-H22 -7°, 6.77
3: C1-C2-O4-C5 180°; C2-O4-C5-C6 179°; C5-C6-C7-C8 -121°; C8-C9-B10-O11 42°; C9-B10-O11-H22 11°, 7.61